**Calculated geometry (gas phase, Å, at the energy minimum)**

CC(C)N(C(=O)O)c1cccs1, C8H11NO2S

23
CC(C)N(C(=O)O)c1cccs1 C8H11NO2S
C 1.460 0.165 1.632
H -1.409 -1.463 -0.825
O 1.330 1.429 2.089
C 0.542 -1.497 0.116
S -1.945 1.050 1.061
H 2.338 -1.043 -0.993
C -0.432 0.799 0.270
H -1.415 -2.091 0.827
C -0.850 -2.059 -0.103
O 2.349 -0.575 1.989
C 1.342 -1.444 -1.177
N 0.476 -0.164 0.747
H 0.582 1.614 -1.444
H -3.351 2.742 0.014
C -1.435 2.441 -1.022
H 1.074 -2.116 0.836
C -2.400 2.244 -0.074
H 0.836 -0.821 -1.915
H 1.447 -2.445 -1.594
H 2.060 1.544 2.706
H -1.528 3.156 -1.824
C -0.301 1.609 -0.824
H -0.768 -3.073 -0.492

Rotational constants (GHz): 1.196, 0.683, 0.568

CC(C)N(C(=O)O)c1ccncc1, C9H12N2O2

25
CC(C)N(C(=O)O)c1ccncc1 C9H12N2O2
C -1.461 -0.966 -1.635
H -2.222 0.106 1.574
H -1.954 1.110 0.142
H 1.470 -0.044 -1.725
O 1.930 -1.790 1.025
C 2.060 1.890 -0.983
H 1.345 3.238 1.876
N 2.037 2.803 -0.010
C 1.349 2.492 1.092
H -2.489 -1.107 -1.966
C 0.641 -2.024 0.683
C -1.400 -0.972 -0.114
H -1.740 -1.939 0.249
O 0.153 -3.132 0.687
H 2.625 2.152 -1.868
C 1.410 0.664 -0.910
C -2.264 0.124 0.486
H -1.106 -0.016 -2.035
C 0.696 0.359 0.241
H 2.286 -2.657 1.246
N -0.010 -0.874 0.365
H -3.298 -0.027 0.181
C 0.667 1.295 1.266
H 0.132 1.088 2.181
H -0.855 -1.772 -2.047

Rotational constants (GHz): 1.202, 0.636, 0.533

CC(C)N(N)C(=O)O, C4H10N2O2

18
CC(C)N(N)C(=O)O C4H10N2O2
H 1.352 -1.420 1.773
H 1.396 -0.448 -0.537
H -1.140 -2.031 0.034
H 1.619 2.617 -1.360
C 0.093 1.755 -0.773
H 0.466 -2.725 -0.216
C 0.459 -0.588 -0.007
H -0.344 -1.881 -1.540
N -0.387 0.547 -0.391
N -1.700 0.523 0.121
H -2.336 0.571 -0.666
H -1.842 1.384 0.638
H 1.213 0.342 1.795
O 1.409 1.716 -1.093
O -0.566 2.771 -0.840
C 0.716 -0.580 1.493
H -0.226 -0.667 2.033
C -0.183 -1.886 -0.464

Rotational constants (GHz): 3.163, 1.520, 1.304

CC(C)N(Oc1ccccc1)C(=O)O, C10H13NO3

27
CC(C)N(Oc1ccccc1)C(=O)O C10H13NO3
C -0.143 -1.762 0.509
C -0.473 -3.625 -0.999
C -1.816 1.450 0.183
H -0.676 3.920 -0.253
N 0.476 0.888 0.789
C -0.540 -3.076 0.274
H -1.720 1.051 -0.826
C 0.003 -2.850 -2.054
H 3.251 0.365 1.946
O 1.618 1.837 2.517
C 0.049 3.109 -0.203
H -2.186 0.660 0.834
H 0.980 3.505 0.200
H 0.771 -0.921 -2.644
H -0.784 -4.645 -1.170
O 0.750 0.304 -0.455
C 1.581 1.060 1.592
C 0.401 -1.539 -1.839
H -0.902 -3.670 1.101
C -0.487 1.990 0.678
H 0.062 -3.266 -3.050
H -2.548 2.256 0.161
H 0.226 2.743 -1.213
C 0.320 -1.006 -0.557
H -0.590 2.348 1.700
H -0.192 -1.335 1.498
O 2.571 0.208 1.282

Rotational constants (GHz): 1.203, 0.468, 0.408

CCN(C(=O)O)C(F)(F)F, C4H6F3NO2

16
CCN(C(=O)O)C(F)(F)F C4H6F3NO2
H 0.962 1.780 -2.143
C 0.756 0.957 -0.170
O 1.677 -1.604 0.134
F -1.574 -0.219 2.184
O -0.222 -2.257 1.145
C 0.585 -1.349 0.575
H 0.261 -3.090 1.103
C 0.379 1.011 -1.639
H 0.585 0.056 -2.118
C -1.328 0.114 0.923
H 1.807 0.711 -0.054
F -1.631 1.403 0.780
H -0.677 1.247 -1.765
N 0.028 -0.089 0.562
F -2.179 -0.577 0.158
H 0.570 1.904 0.325

Rotational constants (GHz): 1.637, 1.388, 0.920